One bond to hydrogen stretched or pressed: calculated positions (Å) and forces (eV/Å, ±0.009); atoms in the order of the SMILES, hydrogens last

molecule          bond    relaxed length (Å)  length (Å)  force on H, away from its neighbour (eV/Å)  energy above the relaxed shape (eV)
CO/C=C/C=N\C1CC1  C1–H10  1.084               1.193       -2.738                                      0.165

CO/C=C/C=N\C1CC1

Positions:
C1 -3.155 1.115 1.087
O2 -3.434 0.548 -0.183
C3 -2.380 0.045 -0.845
C4 -1.097 0.010 -0.448
C5 -0.107 -0.589 -1.334
N6 1.150 -0.747 -1.156
C7 1.767 -0.319 0.048
C8 3.179 0.185 -0.091
C9 2.925 -1.163 0.511
H10 -4.201 1.487 1.523
H11 -2.472 1.959 0.987
H12 -2.720 0.370 1.754
H13 -2.683 -0.360 -1.801
H14 -0.799 0.415 0.506
H15 -0.497 -0.953 -2.284
H16 1.166 0.141 0.824
H17 3.570 0.216 -1.095
H18 3.487 0.987 0.561
H19 3.141 -2.027 -0.097
H20 3.062 -1.287 1.574

Forces:
C1 -2.205 0.748 0.858
O2 -0.067 0.046 0.084
C3 0.064 -0.003 0.003
C4 -0.046 0.007 0.007
C5 0.047 -0.007 0.000
N6 -0.046 0.003 -0.012
C7 -0.001 0.004 0.017
C8 -0.005 -0.022 -0.011
C9 -0.001 -0.006 -0.031
H10 2.405 -0.846 -0.999
H11 -0.076 0.036 0.024
H12 -0.085 0.012 0.029
H13 -0.006 0.002 0.004
H14 0.005 -0.003 -0.004
H15 0.000 0.004 0.004
H16 0.008 -0.006 -0.007
H17 -0.002 -0.001 -0.005
H18 0.008 0.018 0.013
H19 0.005 0.006 0.009
H20 -0.001 0.003 0.018